# Effects of one substituent, calculated (isolated molecules, 298.15 K, machine-learned potential, ±0.5 kcal/mol)

## Bond dissociation enthalpy

| substituent | molecule | product | bond dissociation enthalpy (kcal/mol) |
| --- | --- | --- | --- |
| propynyl | CC#CC(O)CCC(=O)O | CC#C[CH]CCC(=O)O + [OH] | 83.3 |
| 4-nitrophenyl | O=C(O)CCC(O)c1ccc([N+](=O)[O-])cc1 | O=C(O)CC[CH]c1ccc([N+](=O)[O-])cc1 + [OH] | 84.2 |
| phenyl | O=C(O)CCC(O)c1ccccc1 | O=C(O)CC[CH]c1ccccc1 + [OH] | 85.1 |
| carboxy | O=C(O)CCC(O)C(=O)O | O=C(O)[CH]CCC(=O)O + [OH] | 90.1 |
| amino | NC(O)CCC(=O)O | N[CH]CCC(=O)O + [OH] | 94.8 |
| H | O=C(O)CCCO | [CH2]CCC(=O)O + [OH] | 95.4 |
| methyl | CC(O)CCC(=O)O | C[CH]CCC(=O)O + [OH] | 96.8 |
| fluoromethyl | O=C(O)CCC(O)CF | O=C(O)CC[CH]CF + [OH] | 97.8 |
| hydroxymethyl | O=C(O)CCC(O)CO | O=C(O)CC[CH]CO + [OH] | 98.3 |
| hydroxy | O=C(O)CCC(O)O | O=C(O)CC[CH]O + [OH] | 98.3 |
| acetoxy | CC(=O)OC(O)CCC(=O)O | CC(=O)O[CH]CCC(=O)O + [OH] | 102.9 |

| substituent | molecule | product | bond dissociation enthalpy (kcal/mol) |
| --- | --- | --- | --- |
| amino | CC(=O)OCNC(=O)NCN | CC(=O)OC[N]C(=O)NCN + [H] | 103.9 |
| dimethylamino | CC(=O)OCNC(=O)NCN(C)C | CC(=O)OC[N]C(=O)NCN(C)C + [H] | 104.5 |
| aminomethyl | CC(=O)OCNC(=O)NCCN | CC(=O)OC[N]C(=O)NCCN + [H] | 104.8 |
| isopropyl | CC(=O)OCNC(=O)NCC(C)C | CC(=O)OC[N]C(=O)NCC(C)C + [H] | 105.2 |
| tert-butyl | CC(=O)OCNC(=O)NCC(C)(C)C | CC(=O)OC[N]C(=O)NCC(C)(C)C + [H] | 105.3 |
| vinyl | C=CCNC(=O)NCOC(C)=O | C=CCNC(=O)[N]COC(C)=O + [H] | 105.7 |
| hydroxymethyl | CC(=O)OCNC(=O)NCCO | CC(=O)OC[N]C(=O)NCCO + [H] | 105.7 |
| methyl | CCNC(=O)NCOC(C)=O | CCNC(=O)[N]COC(C)=O + [H] | 106.0 |
| ethynyl | C#CCNC(=O)NCOC(C)=O | C#CCNC(=O)[N]COC(C)=O + [H] | 106.1 |
| methylthio | CSCNC(=O)NCOC(C)=O | CSCNC(=O)[N]COC(C)=O + [H] | 106.1 |
| carbamoyl | CC(=O)OCNC(=O)NCC(N)=O | CC(=O)OC[N]C(=O)NCC(N)=O + [H] | 106.6 |
| formyl | CC(=O)OCNC(=O)NCC=O | CC(=O)OC[N]C(=O)NCC=O + [H] | 106.6 |
| mercapto | CC(=O)OCNC(=O)NCS | CC(=O)OC[N]C(=O)NCS + [H] | 106.7 |
| benzyl | CC(=O)OCNC(=O)NCCc1ccccc1 | CC(=O)OC[N]C(=O)NCCc1ccccc1 + [H] | 106.8 |
| bromo | CC(=O)OCNC(=O)NCBr | CC(=O)OC[N]C(=O)NCBr + [H] | 107.3 |
| hydroxy | CC(=O)OCNC(=O)NCO | CC(=O)OC[N]C(=O)NCO + [H] | 107.3 |
| fluoro | CC(=O)OCNC(=O)NCF | CC(=O)OC[N]C(=O)NCF + [H] | 107.5 |
| methoxycarbonyl | COC(=O)CNC(=O)NCOC(C)=O | COC(=O)CNC(=O)[N]COC(C)=O + [H] | 107.5 |
| chloro | CC(=O)OCNC(=O)NCCl | CC(=O)OC[N]C(=O)NCCl + [H] | 108.6 |
| nitro | CC(=O)OCNC(=O)NC[N+](=O)[O-] | CC(=O)OC[N]C(=O)NC[N+](=O)[O-] + [H] | 110.5 |

## Proton affinity

| substituent | molecule | product | proton affinity (kcal/mol) |
| --- | --- | --- | --- |
| cyano | N#Cc1nccc(S)n1 | N#Cc1nc(S)cc[nH+]1 | 204.5 |
| nitro | O=[N+]([O-])c1nccc(S)n1 | O=[N+]([O-])c1nc(S)cc[nH+]1 | 206.4 |
| fluoro | Fc1nccc(S)n1 | Fc1nc(S)cc[nH+]1 | 208.6 |
| chloro | Sc1ccnc(Cl)n1 | Sc1cc[nH+]c(Cl)n1 | 212.6 |
| bromo | Sc1ccnc(Br)n1 | Sc1cc[nH+]c(Br)n1 | 213.6 |
| methylsulfonyl | CS(=O)(=O)c1nccc(S)n1 | CS(=O)(=O)c1nc(S)cc[nH+]1 | 213.7 |
| carboxy | O=C(O)c1nccc(S)n1 | O=C(O)c1nc(S)cc[nH+]1 | 216.1 |
| H | Sc1ccncn1 | Sc1cc[nH+]cn1 | 216.6 |
| formyl | O=Cc1nccc(S)n1 | O=Cc1nc(S)cc[nH+]1 | 216.7 |
| mercapto | Sc1ccnc(S)n1 | Sc1cc[nH+]c(S)n1 | 217.0 |
| methyl | Cc1nccc(S)n1 | Cc1nc(S)cc[nH+]1 | 221.5 |
| methylthio | CSc1nccc(S)n1 | CSc1nc(S)cc[nH+]1 | 221.6 |
| vinyl | C=Cc1nccc(S)n1 | C=Cc1nc(S)cc[nH+]1 | 221.6 |
| acetyl | CC(=O)c1nccc(S)n1 | CC(=O)c1nc(S)cc[nH+]1 | 221.8 |
| ethyl | CCc1nccc(S)n1 | CCc1nc(S)cc[nH+]1 | 222.6 |
| hydroxymethyl | OCc1nccc(S)n1 | OCc1nc(S)cc[nH+]1 | 223.3 |
| cyclopropyl | Sc1ccnc(C2CC2)n1 | Sc1cc[nH+]c(C2CC2)n1 | 224.6 |
| tert-butyl | CC(C)(C)c1nccc(S)n1 | CC(C)(C)c1nc(S)cc[nH+]1 | 225.2 |
| acetamido | CC(=O)Nc1nccc(S)n1 | CC(=O)Nc1nc(S)cc[nH+]1 | 229.3 |
| aminomethyl | NCc1nccc(S)n1 | NCc1nc(S)cc[nH+]1 | 229.4 |